Effects of one substituent (calculated, gas phase, 298.15 K, machine-learned potential, ±0.5 kcal/mol):

Bond dissociation enthalpy

substituent: molecule, product, bond dissociation enthalpy (kcal/mol)
- tert-butyl: CC(CCl)C(C)(C)C, C[CH]C(C)(C)C + [CH2]Cl, 85.6
- methoxycarbonyl: COC(=O)C(C)CCl, C[CH]C(=O)OC + [CH2]Cl, 80.8
- hydroxymethyl: CC(CO)CCl, C[CH]CO + [CH2]Cl, 88.4
- acetoxy: CC(=O)OC(C)CCl, C[CH]OC(C)=O + [CH2]Cl, 87.2
- methylsulfonyl: CC(CCl)S(C)(=O)=O, C[CH]S(C)(=O)=O + [CH2]Cl, 87.3
- isopropyl: CC(C)C(C)CCl, C[CH]C(C)C + [CH2]Cl, 86.8
- vinyl: C=CC(C)CCl, C=C[CH]C + [CH2]Cl, 72.9
- phenyl: CC(CCl)c1ccccc1, C[CH]c1ccccc1 + [CH2]Cl, 75.8

substituent: molecule, product, bond dissociation enthalpy (kcal/mol)
- acetyl: CCCNCC(C)=O, [CH2]CC + CC(=O)C[NH], 82.4
- hydroxymethyl: CCCNCCO, [CH2]CC + [NH]CCO, 82.8
- bromo: CCCNCBr, [CH2]CC + [NH]CBr, 88.0
- methoxy: CCCNCOC, [CH2]CC + COC[NH], 84.2
- chloro: CCCNCCl, [CH2]CC + [NH]CCl, 87.1
- carbamoyl: CCCNCC(N)=O, [CH2]CC + [NH]CC(N)=O, 82.6
- tert-butyl: CCCNCC(C)(C)C, [CH2]CC + CC(C)(C)C[NH], 81.5
- vinyl: C=CCNCCC, C=CC[NH] + [CH2]CC, 82.9

Hydrolysis of the C(=O)-O bond with O

substituent: molecule, product, reaction enthalpy (kcal/mol)
- methoxymethyl: COCCC(=O)OCP(C)C, COCCC(=O)O + CP(C)CO, 6.0
- formyl: CP(C)COC(=O)CC=O, CP(C)CO + O=CCC(=O)O, 5.2
- methylsulfinyl: CP(C)COC(=O)CS(C)=O, CP(C)CO + CS(=O)CC(=O)O, 3.6
- dimethylamino: CN(C)CC(=O)OCP(C)C, CN(C)CC(=O)O + CP(C)CO, 4.0
- H: CC(=O)OCP(C)C, CC(=O)O + CP(C)CO, 4.6
- fluoro: CP(C)COC(=O)CF, CP(C)CO + O=C(O)CF, 5.1